Calculated positions (Å), relaxed positions (Å), forces (eV/Å, ±0.009) and work on the way back, half of force times distance (eV), distorted molecules. Atoms in the order of the SMILES, hydrogens last

N#Cc1ccc(/C=N/OC(=O)CS)cc1

atom x y z x0 y0 z0 Fx Fy Fz work
N1 -0.288 2.644 -5.870 -0.288 2.644 -5.870 1.323 -3.962 10.605 0.000
C2 -0.113 2.121 -4.469 -0.153 2.242 -4.792 -5.013 14.931 -40.162 7.490
C3 0.013 1.745 -3.457 0.013 1.745 -3.457 3.285 -9.860 26.494 0.000
C4 -0.643 0.574 -3.063 -0.643 0.574 -3.063 -0.539 -1.683 1.603 0.000
C5 -0.484 0.094 -1.777 -0.484 0.094 -1.777 -0.205 -0.035 -0.481 0.000
C6 0.332 0.780 -0.869 0.332 0.780 -0.869 0.075 -0.115 0.401 0.000
C7 0.530 0.301 0.499 0.530 0.301 0.499 0.026 0.144 -0.168 0.000
N8 -0.030 -0.783 0.879 -0.030 -0.783 0.879 -0.046 -0.108 0.069 0.000
O9 0.307 -1.018 2.227 0.307 -1.018 2.227 -0.001 0.031 -0.073 0.000
C10 -0.209 -2.196 2.693 -0.209 -2.196 2.693 -0.005 -0.014 0.032 0.000
O11 -0.814 -2.993 2.044 -0.814 -2.993 2.044 -0.007 -0.005 -0.014 0.000
C12 0.086 -2.314 4.163 0.086 -2.314 4.163 0.022 0.012 -0.002 0.000
S13 -1.330 -1.723 5.129 -1.330 -1.723 5.129 -0.010 0.004 0.013 0.000
C14 0.980 1.950 -1.269 0.980 1.950 -1.269 0.080 0.335 -0.398 0.000
C15 0.826 2.435 -2.559 0.826 2.435 -2.559 1.014 0.266 2.200 0.000
H16 -1.271 0.051 -3.770 -1.271 0.051 -3.770 0.048 0.096 -0.040 0.000
H17 -0.983 -0.809 -1.459 -0.983 -0.809 -1.459 -0.006 -0.013 0.002 0.000
H18 1.156 0.877 1.175 1.156 0.877 1.175 0.001 0.004 -0.004 0.000
H19 0.926 -1.685 4.445 0.926 -1.685 4.445 -0.006 -0.007 -0.002 0.000
H20 0.301 -3.350 4.400 0.301 -3.350 4.400 -0.002 -0.013 0.002 0.000
H21 -2.189 -2.642 4.674 -2.189 -2.642 4.674 -0.003 0.002 -0.006 0.000
H22 1.609 2.480 -0.567 1.609 2.480 -0.567 0.017 0.016 0.013 0.000
H23 1.327 3.338 -2.873 1.327 3.338 -2.873 -0.052 -0.024 -0.085 0.000

Sum of the work: 7.490 eV. Energy above the relaxed shape: 7.123 eV

CC(=O)OCC(=O)OC(=O)Cc1cccs1

atom x y z x0 y0 z0 Fx Fy Fz work
C1 -0.166 -2.405 -0.284 -0.166 -2.405 -0.284 -0.021 -0.013 -0.008 0.000
C2 0.059 -2.057 1.152 0.059 -2.057 1.152 -0.004 0.017 -0.011 0.000
O3 0.698 -2.683 1.951 0.698 -2.683 1.951 0.003 -0.016 0.013 0.000
O4 -0.572 -0.893 1.459 -0.572 -0.893 1.459 0.007 0.010 0.013 0.000
C5 -0.380 -0.439 2.789 -0.380 -0.439 2.789 0.002 0.014 0.005 0.000
C6 -0.570 1.056 2.835 -0.570 1.056 2.835 -0.014 -0.010 0.000 0.000
O7 -0.990 1.640 3.782 -0.990 1.640 3.782 0.011 -0.003 -0.019 0.000
O8 -0.295 1.764 1.668 -0.295 1.764 1.668 0.004 0.011 0.016 0.000
C9 0.869 1.510 0.999 0.869 1.510 0.999 0.017 -0.048 -0.001 0.000
O10 1.766 0.863 1.455 1.766 0.863 1.455 -0.028 0.021 -0.017 0.000
C11 0.859 2.183 -0.351 0.859 2.183 -0.351 0.096 -0.078 -0.120 0.000
C12 0.188 1.336 -1.390 0.188 1.336 -1.390 -1.809 1.147 1.878 0.000
C13 0.689 0.659 -2.397 0.796 0.661 -2.413 7.233 -0.220 -1.449 0.398
C14 -0.126 -0.035 -3.243 -0.126 -0.035 -3.243 -1.911 -0.800 -0.805 0.000
C15 -1.417 0.127 -2.829 -1.417 0.127 -2.829 -0.571 -0.095 -0.039 0.000
S16 -1.517 1.117 -1.435 -1.517 1.117 -1.435 -0.602 0.012 0.097 0.000
H17 -1.235 -2.446 -0.488 -1.235 -2.446 -0.488 0.015 -0.002 0.001 0.000
H18 0.299 -3.359 -0.501 0.299 -3.359 -0.501 0.003 -0.002 -0.002 0.000
H19 0.255 -1.626 -0.917 0.255 -1.626 -0.917 0.008 0.005 0.003 0.000
H20 0.621 -0.684 3.138 0.621 -0.684 3.138 -0.005 -0.002 0.003 0.000
H21 -1.113 -0.883 3.459 -1.113 -0.883 3.459 0.001 -0.002 -0.008 0.000
H22 1.895 2.336 -0.641 1.895 2.336 -0.641 0.015 -0.002 -0.010 0.000
H23 0.366 3.149 -0.257 0.366 3.149 -0.257 -0.015 -0.012 -0.024 0.000
H24 1.865 0.673 -2.566 1.865 0.673 -2.566 -2.523 -0.033 0.368 0.000
H25 0.156 -0.622 -4.103 0.156 -0.622 -4.103 0.141 0.082 0.088 0.000
H26 -2.312 -0.282 -3.265 -2.312 -0.282 -3.265 -0.050 0.017 0.029 0.000

Sum of the work: 0.398 eV. Energy above the relaxed shape: 0.412 eV

C#CCC(=O)COP(=O)(OC)OC

atom x y z x0 y0 z0 Fx Fy Fz work
C1 -0.488 4.664 0.563 -0.539 4.685 0.482 -4.542 -8.112 -0.618 0.056
C2 -1.124 3.542 0.467 -1.147 3.652 0.376 3.697 7.482 0.361 0.353
C3 -1.878 2.358 0.150 -1.858 2.385 0.221 -4.649 6.641 2.868 0.145
C4 -1.219 1.488 -0.538 -1.097 1.353 -0.595 5.497 -11.540 -9.680 1.390
O5 -1.696 0.571 -1.358 -1.664 0.600 -1.344 1.257 4.197 3.579 0.106
C6 0.342 1.375 -0.382 0.405 1.311 -0.382 -0.125 -1.743 2.137 0.052
O7 0.946 0.104 -0.725 0.963 0.089 -0.835 0.361 4.133 -4.008 0.193
P8 0.650 -1.157 -0.060 0.728 -1.188 0.067 8.575 -5.263 0.361 0.439
O9 -0.172 -1.088 1.012 -0.264 -0.988 1.120 -7.223 0.985 7.199 0.770
O10 0.541 -2.350 -0.980 0.445 -2.360 -0.936 -3.091 -1.360 -3.205 0.085
C11 -0.898 -2.501 -1.505 -0.889 -2.536 -1.446 -0.558 -2.394 3.020 0.128
O12 2.163 -1.631 0.602 2.191 -1.511 0.530 -2.074 6.138 -5.451 0.535
C13 2.442 -2.706 1.260 2.384 -2.640 1.393 -1.514 4.485 9.159 0.801
H14 -0.043 5.573 0.492 -0.012 5.602 0.584 1.093 1.974 0.122 0.051
H15 -1.993 1.855 1.032 -2.017 1.931 1.203 -0.872 -1.426 2.922 0.206
H16 -2.871 2.567 -0.250 -2.831 2.531 -0.242 0.036 0.054 0.048 0.000
H17 0.686 1.408 0.655 0.628 1.487 0.671 -0.700 1.001 0.174 0.061
H18 0.913 2.046 -0.939 0.864 2.108 -0.964 0.352 1.436 -0.974 0.048
H19 -0.915 -3.482 -2.059 -0.890 -3.493 -1.957 0.106 0.924 1.033 0.049
H20 -1.678 -2.508 -0.485 -1.601 -2.542 -0.625 2.392 0.013 -3.208 0.316
H21 -1.165 -1.757 -2.206 -1.130 -1.732 -2.134 0.009 1.177 -0.284 0.005
H22 2.245 -3.523 0.828 2.201 -3.561 0.844 -1.119 -6.537 -3.058 0.124
H23 1.723 -2.547 2.374 1.716 -2.577 2.250 1.455 -1.441 -2.564 0.175
H24 3.365 -2.520 1.730 3.416 -2.603 1.721 1.635 -0.824 0.069 0.076

Sum of the work: 6.164 eV. Energy above the relaxed shape: 6.230 eV

CC#CNC(=S)NOC(F)(F)F

atom x y z x0 y0 z0 Fx Fy Fz work
C1 -0.291 -4.067 0.460 -0.291 -4.067 0.460 -0.001 -0.001 -0.011 0.000
C2 -0.182 -2.628 0.252 -0.182 -2.628 0.252 0.000 -0.021 -0.003 0.000
C3 -0.111 -1.440 0.085 -0.111 -1.440 0.085 -0.005 0.018 -0.003 0.000
N4 -0.016 -0.103 -0.107 -0.016 -0.103 -0.107 -0.013 0.089 0.003 0.000
C5 -1.037 0.750 0.138 -1.037 0.750 0.138 -0.231 -0.317 0.142 0.000
S6 -2.527 0.361 0.688 -2.527 0.361 0.688 0.051 0.027 -0.016 0.000
N7 -0.709 2.099 -0.038 -0.709 2.099 -0.038 -1.206 -0.463 0.220 0.000
O8 0.321 2.321 -1.001 0.321 2.321 -1.001 -1.190 -0.306 0.954 0.000
C9 1.116 3.057 -0.245 1.298 3.095 -0.433 6.462 1.088 -6.945 1.262
F10 0.835 4.266 -0.030 0.835 4.266 -0.030 -1.765 1.310 1.726 0.000
F11 2.206 3.281 -1.369 2.206 3.281 -1.369 -1.573 -0.400 1.489 0.000
F12 1.863 2.493 0.606 1.863 2.493 0.606 -0.490 -0.957 2.472 0.000
H13 -0.546 -4.577 -0.467 -0.546 -4.577 -0.467 0.002 0.000 0.002 0.000
H14 -1.067 -4.279 1.193 -1.067 -4.279 1.193 -0.007 0.002 0.007 0.000
H15 0.647 -4.474 0.831 0.647 -4.474 0.831 0.004 0.005 0.002 0.000
H16 0.836 0.272 -0.490 0.836 0.272 -0.490 0.056 -0.030 -0.050 0.000
H17 -1.521 2.633 -0.319 -1.521 2.633 -0.319 -0.095 -0.041 0.012 0.000

Sum of the work: 1.262 eV. Energy above the relaxed shape: 1.511 eV

NC[C@H]1N[C@H]1c1ccco1

atom x y z x0 y0 z0 Fx Fy Fz work
N1 1.312 -1.628 1.449 1.312 -1.628 1.449 -0.014 -0.031 0.032 0.000
C2 0.780 -1.753 0.096 0.780 -1.753 0.096 -0.012 0.014 -0.033 0.000
C3 1.499 -0.791 -0.804 1.499 -0.791 -0.804 -0.030 -0.002 -0.015 0.000
N4 0.910 -0.385 -2.086 0.910 -0.385 -2.086 0.005 0.007 0.015 0.000
C5 0.990 0.593 -0.987 0.990 0.593 -0.987 0.032 0.003 -0.024 0.000
C6 -0.252 1.017 -0.327 -0.252 1.017 -0.327 0.001 0.011 0.068 0.000
C7 -1.535 1.147 -0.748 -1.535 1.147 -0.748 -0.037 -0.004 -0.036 0.000
C8 -2.290 1.607 0.381 -2.290 1.607 0.381 0.077 -0.042 -0.029 0.000
C9 -1.406 1.723 1.399 -1.406 1.723 1.399 0.497 -1.919 -6.465 0.000
O10 -0.156 1.367 0.991 -0.156 1.367 0.991 0.022 -0.037 -0.117 0.000
H11 1.049 -0.731 1.836 1.049 -0.731 1.836 -0.004 0.003 0.000 0.000
H12 0.921 -2.340 2.051 0.921 -2.340 2.051 0.013 0.022 -0.009 0.000
H13 -0.301 -1.573 0.021 -0.301 -1.573 0.021 0.017 -0.001 0.002 0.000
H14 0.965 -2.770 -0.251 0.965 -2.770 -0.251 0.000 -0.008 0.002 0.000
H15 2.571 -0.923 -0.841 2.571 -0.923 -0.841 0.020 -0.002 0.003 0.000
H16 -0.043 -0.737 -2.128 -0.043 -0.737 -2.128 0.003 -0.008 0.004 0.000
H17 1.719 1.375 -1.156 1.719 1.375 -1.156 -0.011 -0.003 -0.001 0.000
H18 -1.897 0.952 -1.742 -1.897 0.952 -1.742 0.005 0.005 0.008 0.000
H19 -3.343 1.819 0.424 -3.343 1.819 0.424 -0.001 0.007 -0.002 0.000
H20 -1.485 1.994 2.301 -1.495 2.031 2.423 -0.583 1.984 6.596 0.442

Sum of the work: 0.442 eV. Energy above the relaxed shape: 0.391 eV